**Calculated proton affinities of CC(=O)C[N+](=O)[O-] (isolated molecules, 298.15 K, ±1.8 kJ/mol)**

{"ion_formed": "CC(=[OH+])C[N+](=O)[O-]", "atom": "O", "proton_affinity_kj_per_mol": 790}